# Conformers of CC(C)(C)[C@@H](O)C(=O)OCC#N, calculated (isolated molecules, atoms numbered as in the SMILES, hydrogens last, ±0.1 kcal/mol)

conformer	shape	ΔE (kcal/mol)
1	C1-C2-C5-O6 59°; C2-C5-O6-H23 95°; C2-C5-C7-O8 -95°; C5-C7-O9-C10 -176°; C7-O9-C10-C11 78°; hydrogen bond O6-H···O8 2.17 Å	0.00
2	C1-C2-C5-O6 177°; C2-C5-O6-H23 100°; C2-C5-C7-O8 -98°; C5-C7-O9-C10 -179°; C7-O9-C10-C11 179°; hydrogen bond O6-H···O8 2.13 Å	0.61
3	C1-C2-C5-O6 172°; C2-C5-O6-H23 108°; C2-C5-C7-O8 -105°; C5-C7-O9-C10 -179°; C7-O9-C10-C11 179°; hydrogen bond O6-H···O8 2.07 Å	0.64
4	C1-C2-C5-O6 52°; C2-C5-O6-H23 112°; C2-C5-C7-O8 -107°; C5-C7-O9-C10 -180°; C7-O9-C10-C11 -79°; hydrogen bond O6-H···O8 2.05 Å	0.81